Vibrations (calculated, gas phase, harmonic)

O=[N+]([O-])[C@H]1CCCCS[C@H]1Br, C6H10BrNO2S

Vibrational wavenumbers, cm⁻¹: 64, 75, 104, 130, 194, 216, 230, 247, 287, 330, 377, 439, 488, 525, 636, 660, 688, 723, 760, 820, 847, 904, 926, 947, 993, 1015, 1074, 1121, 1157, 1166, 1209, 1227, 1239, 1289, 1291, 1318, 1333, 1355, 1387, 1393, 1399, 1406, 1470, 1491, 1503, 1505, 1613, 3032, 3044, 3062, 3066, 3076, 3080, 3093, 3116, 3121, 3132
Zero-point energy: 433 kJ/mol
Entropy at 298.15 K (vibrations below 60 cm^-1 counted as 60): 440.6 J/(mol K)
Rotational constants (GHz): 0.878, 0.647, 0.479

O=[N+]([O-])[C@H]1CCCCS[C@@H]1Br, C6H10BrNO2S

Vibrational wavenumbers, cm⁻¹: 50, 61, 113, 128, 187, 209, 239, 264, 287, 324, 353, 421, 468, 527, 658, 677, 706, 742, 817, 833, 839, 875, 923, 936, 994, 1044, 1067, 1112, 1153, 1166, 1191, 1218, 1235, 1273, 1288, 1323, 1338, 1363, 1383, 1400, 1402, 1411, 1463, 1483, 1493, 1503, 1612, 3028, 3042, 3045, 3055, 3074, 3091, 3102, 3104, 3125, 3137
Zero-point energy: 433 kJ/mol
Entropy at 298.15 K (vibrations below 60 cm^-1 counted as 60): 443.3 J/(mol K)
Rotational constants (GHz): 0.864, 0.633, 0.410

CS(=O)(=O)C/N=C\CCO, C5H11NO3S

Vibrational wavenumbers, cm⁻¹: 55, 100, 117, 124, 176, 192, 207, 258, 311, 336, 370, 425, 449, 487, 498, 547, 655, 710, 788, 825, 872, 947, 952, 976, 1000, 1020, 1049, 1098, 1113, 1168, 1204, 1237, 1251, 1294, 1352, 1366, 1370, 1409, 1427, 1434, 1454, 1467, 1474, 1494, 1519, 1710, 3041, 3042, 3050, 3065, 3092, 3109, 3116, 3136, 3173, 3184, 3774
Zero-point energy: 449 kJ/mol
Entropy at 298.15 K (vibrations below 60 cm^-1 counted as 60): 432.0 J/(mol K)
Rotational constants (GHz): 1.968, 0.796, 0.707

COc1ccc2cccc(S(C)(=O)=O)c2c1, C12H12O3S

Vibrational wavenumbers, cm⁻¹: 57, 65, 105, 124, 137, 193, 205, 224, 241, 277, 290, 308, 338, 356, 394, 423, 474, 489, 524, 541, 547, 550, 567, 671, 684, 715, 764, 775, 801, 846, 851, 882, 921, 954, 974, 976, 981, 997, 1012, 1070, 1091, 1151, 1162, 1181, 1184, 1202, 1222, 1235, 1288, 1299, 1350, 1356, 1371, 1399, 1420, 1458, 1465, 1468, 1481, 1502, 1506, 1516, 1550, 1621, 1641, 1673, 3027, 3058, 3098, 3164, 3164, 3175, 3178, 3183, 3204, 3210, 3217, 3248
Zero-point energy: 574 kJ/mol
Entropy at 298.15 K (vibrations below 60 cm^-1 counted as 60): 490.8 J/(mol K)
Rotational constants (GHz): 0.668, 0.438, 0.282

NN[C@H]1OC[C@H](O)[C@](F)(S)[C@H]1[N+](=O)[O-], C5H10FN3O4S

Vibrational wavenumbers, cm⁻¹: 67, 100, 114, 151, 160, 180, 219, 223, 254, 261, 275, 298, 314, 352, 361, 391, 407, 416, 481, 516, 560, 623, 653, 682, 777, 786, 836, 869, 896, 928, 964, 1002, 1026, 1046, 1093, 1103, 1117, 1122, 1140, 1223, 1232, 1258, 1298, 1309, 1326, 1338, 1371, 1380, 1387, 1401, 1423, 1443, 1508, 1522, 1630, 1674, 2695, 3017, 3020, 3107, 3128, 3138, 3486, 3496, 3612, 3837
Zero-point energy: 473 kJ/mol
Entropy at 298.15 K (vibrations below 60 cm^-1 counted as 60): 476.7 J/(mol K)
Rotational constants (GHz): 0.914, 0.543, 0.483

NN[C@H]1OC[C@H](O)[C@](F)(S)[C@@H]1[N+](=O)[O-], C5H10FN3O4S

Vibrational wavenumbers, cm⁻¹: 48, 79, 97, 128, 159, 191, 208, 221, 242, 276, 286, 309, 323, 361, 372, 380, 409, 434, 496, 519, 558, 622, 642, 676, 749, 770, 818, 882, 902, 970, 973, 994, 1020, 1045, 1096, 1125, 1132, 1163, 1174, 1188, 1228, 1240, 1276, 1298, 1328, 1344, 1355, 1386, 1390, 1398, 1421, 1440, 1510, 1519, 1617, 1681, 2710, 3023, 3047, 3056, 3124, 3139, 3478, 3566, 3586, 3824
Zero-point energy: 473 kJ/mol
Entropy at 298.15 K (vibrations below 60 cm^-1 counted as 60): 481.3 J/(mol K)
Rotational constants (GHz): 0.843, 0.585, 0.441